Isomers (computed, gas phase, 298.15 K):

C12H15N7O3S2 (±1 kcal/mol):

isomer                                                               relative enthalpy (kcal/mol)
O=C(Nc1nc(S(=O)(=O)Nc2cnccn2)n[nH]1)[C@@H]1CCCCS1                    0.0
CC(=O)Cc1cnsc1Sc1n[nH]nc1CN(NC(C)=O)C(N)=O                           6.4
CC(=O)Nc1ccnc(NC[C@H]2C[C@@H](S(=O)(=O)c3nnns3)C2)n1                 33.9
CC(C)(CS(N)(=O)=O)c1c(O)nnnc1/C=C(/S)c1ncncn1                        43.1
CC[C@@](C)(CN(CC#N)OC(=O)O)N(c1cncs1)c1nnns1                         65.7
CS[C@@H]1SC[C@@H]([N+](=O)[O-])[C@H](C(=O)Nc2cnnc3[nH]nnc23)[C@H]1C  85.8

C17H28N2O3S2 (±0.3 kcal/mol):

isomer                                                                               relative enthalpy (kcal/mol)
COC(=O)[C@@]12C[C@@H]1[C@H]([C@@H](O)[C@@H]1N[C@H]3[C@@H](CCC[C@@H]3S)C[C@@H]1N)CS2  0.0
COC(=O)[C@@]12C[C@@H]1[C@H]([C@H](O)[C@@H]1N[C@@H]3[C@H](CCC[C@@H]3S)C[C@@H]1N)CS2   3.6
COC(=O)[C@@]12C[C@@H]1[C@H]([C@@H](O)[C@H]1N[C@H]3[C@@H](CCC[C@H]3S)C[C@@H]1N)CS2    6.2
COC(=O)[C@@]12C[C@@H]1[C@H]([C@H](O)[C@@H]1N[C@H]3[C@H](CCC[C@@H]3S)C[C@@H]1N)CS2    7.6

C6H14N2O (±0.4 kcal/mol):

isomer                   relative enthalpy (kcal/mol)
CC(=O)NC(C)(C)CN         0.0
CCCNC(=O)CCN             4.5
CCCNCNC(C)=O             9.9
C[C@@H](CN(C)C)C(N)=O    9.9
CC(=O)[C@@H](CN)CCN      18.5
CO[C@@H]1CCC[C@@H](N)N1  21.7
NCC[C@@H](CN)CC=O        27.4
CN(C)[C@@H]1CNCCO1       39.1
C/N=C(\CN(C)C)OC         44.1
COC1CCN(N)CC1            49.3
CC(C)(NO)N1CCC1          74.3
COC[C@@H]1C[N@@]1N(C)C   83.2

C7H15NO3 (±0.5 kcal/mol):

isomer                            relative enthalpy (kcal/mol)
CC(C)(C)N[C@@H](CO)C(=O)O         0.0
CC(C)(C)[C@@H](O)C(=O)OCN         1.1
CC(C)N[C@@H](CCO)C(=O)O           2.2
CC(C)COC(=O)[C@@H](O)CN           5.1
CC(C)COC(=O)[C@@H](N)CO           5.7
CC(C)[C@@H](O)C(=O)OCCN           6.1
CC(C)[C@@H](N)C(=O)OCCO           8.1
CC[C@@H](O)C(=O)OCN(C)C           14.2
CCCOC(=O)[C@@H](O)N(C)C           16.1
CN(C)[C@@H]1CC[C@H](O)O[C@@H]1O   22.1
CO[C@@H](O)C[C@@H]1CN[C@@H](O)C1  22.7
CO[C@@]1(NO)CCOC[C@H]1C           61.9

C3H9NO2Si (±0.17 kcal/mol):

isomer             relative enthalpy (kcal/mol)
OC/C(C[SiH3])=N/O  0.0
OC/C(C[SiH3])=N\O  2.3

C6H12BrNO5S2 (±0.2 kcal/mol):

isomer                                 relative enthalpy (kcal/mol)
CO[C@@H]1CO[C@](Br)(OCS(N)(=O)=O)SC1   0.0
CO[C@@H]1CO[C@@](Br)(OCS(N)(=O)=O)SC1  0.0

C13H22ClN3O4S2 (±0.3 kcal/mol):

isomer                                                  relative enthalpy (kcal/mol)
NC[C@@]1(O)C[C@@H](OCCCl)C[C@H]1CCc1cnc(S(N)(=O)=O)s1   0.0
NC[C@@]1(O)C[C@H](OCCCl)C[C@@H]1CCc1cnc(S(N)(=O)=O)s1   1.1
NC[C@@]1(O)C[C@H](OCCCl)C[C@H]1CCc1cnc(S(N)(=O)=O)s1    1.2
NC[C@@]1(O)C[C@@H](OCCCl)C[C@@H]1CCc1cnc(S(N)(=O)=O)s1  2.0

C12H13NO2S (±0.3 kcal/mol):

isomer                                    relative enthalpy (kcal/mol)
C=C[C@@H](S/C=C\[N+](=O)[O-])c1ccc(C)cc1  0.0
C=C[C@@H](S/C=C/[N+](=O)[O-])c1ccc(C)cc1  0.5